**Isomers (calculated, gas phase, 298.15 K)**

**C7H11F2NO (±0.009 eV)**

| isomer | relative enthalpy (eV) |
| --- | --- |
| CC(C)CC(=O)/N=C\C(F)F | 0.078 |
| CC(C)CC(=O)/N=C/C(F)F | 0.000 |

**C5H8N2OS (±0.008 eV)**

| isomer | relative enthalpy (eV) |
| --- | --- |
| CC(=O)N/C=C\C=N/S | 0.228 |
| CC(=O)N/C=C/C=N\S | 0.159 |
| CC(=O)N/C=C/C=N/S | 0.135 |
| CC(=O)N/C=C\C=N\S | 0.000 |

**C11H10O4 (±0.03 eV)**

| isomer | relative enthalpy (eV) |
| --- | --- |
| C=C/C=C(/C(=O)CC(=O)O)c1ccco1 | 2.027 |
| O=C[C@H]1C(=O)OC[C@@H]1Oc1ccccc1 | 1.416 |
| COC(=O)c1ccc2cc(OC)oc2c1 | 1.283 |
| O=C(O)[C@H]1C[C@@H](c2ccccc2)OC1=O | 0.000 |